Conformers, calculated (isolated molecules, atoms numbered as in the SMILES, hydrogens last, ±0.4 kJ/mol):

**CCc1noc(O)n1**

conformer: shape | relative energy (kJ/mol)
- 1: C1-C2-C3-N4 -118°; O5-C6-O7-H14 -180° | 0.0
- 2: C1-C2-C3-N4 -118°; O5-C6-O7-H14 0° | 6.1

**CCc1nonc1C(=O)NCN1CCCCCC1**

- 1: C1-C2-C3-N4 -2°; N6-C7-C8-O9 -177°; C7-C8-N10-C11 -178°; C8-N10-C11-N12 102°; N10-C11-N12-C13 -64° | 0.0
- 2: C1-C2-C3-N4 -1°; N6-C7-C8-O9 -180°; C7-C8-N10-C11 -176°; C8-N10-C11-N12 98°; N10-C11-N12-C13 64° | 0.4
- 3: C1-C2-C3-N4 0°; N6-C7-C8-O9 176°; C7-C8-N10-C11 175°; C8-N10-C11-N12 -100°; N10-C11-N12-C13 -64° | 0.5
- 4: C1-C2-C3-N4 104°; N6-C7-C8-O9 177°; C7-C8-N10-C11 174°; C8-N10-C11-N12 -113°; N10-C11-N12-C13 71° | 1.3
- 5: C1-C2-C3-N4 -101°; N6-C7-C8-O9 175°; C7-C8-N10-C11 175°; C8-N10-C11-N12 -116°; N10-C11-N12-C13 72° | 3.7

**CCc1nonc1/C(C[C@H]1CCCCO1)=N\O**

- 1: C1-C2-C3-N4 24°; N6-C7-C8-C9 -45°; C7-C8-C9-C10 -87°; C8-C9-C10-C11 61°; C8-N16-O17-H34 -177°; C9 on C10 axial | 0.0
- 2: C1-C2-C3-N4 67°; N6-C7-C8-C9 46°; C7-C8-C9-C10 -76°; C8-C9-C10-C11 -176°; C8-N16-O17-H34 177°; C9 on C10 axial | 2.1
- 3: C1-C2-C3-N4 -66°; N6-C7-C8-C9 -47°; C7-C8-C9-C10 -179°; C8-C9-C10-C11 75°; C8-N16-O17-H34 -177°; C9 on C10 axial | 6.0

**CCc1nonc1S(C)(=O)=O**

- 1: C1-C2-C3-N4 108°; N6-C7-S8-C9 17° | 0.0
- 2: C1-C2-C3-N4 -1°; N6-C7-S8-C9 -1° | 1.4
- 3: C1-C2-C3-N4 -51°; N6-C7-S8-C9 -2° | 5.0